**Tautomeric equilibria (computed, gas phase, 298.15 K, machine-learned potential, ±0.4 kcal/mol)**

| tautomer A | tautomer B | ΔH (A to B) (kcal/mol) | ΔG (A to B) (kcal/mol) |
| --- | --- | --- | --- |
| NC(=O)Oc1cnns1 | N=C(O)Oc1cnns1 | 18.9 | 19.6 |
| NC(=O)Oc1nnon1 | N=C(O)Oc1nnon1 | 18.7 | 19.8 |
| NC(=O)SC1CC1S | N=C(O)SC1CC1S | 17.0 | 17.3 |
| NC(=O)c1c[nH]nn1 | NC(O)=C1C=NN=N1 | 24.2 | 24.5 |
| NC(=O)c1c[nH]nn1 | NC(=O)C1C=NN=N1 | 27.4 | 27.1 |
| NC(=O)c1c[nH]nn1 | N=C(O)C1C=NN=N1 | 41.3 | 41.2 |
| NC(=O)c1c[nH]nn1 | NC(=O)c1cnn[nH]1 | 2.6 | 1.9 |
| NC(=O)c1ccnnc1 | N=C(O)c1ccnnc1 | 11.5 | 11.9 |